Bonds broken and formed, calculated (gas phase, 298.15 K, bond dissociation enthalpies in kJ/mol, from a machine-learned potential, ±3 kJ/mol):

C=CC(OCC=CCN)c1ccncc1 + Cl → C=CC(Cl)OCC=CCN + c1ccncc1; broken C-C in C=CC(OCC=CCN)c1ccncc1 350.6, Cl-H in Cl 431.1; formed C-Cl in C=CC(Cl)OCC=CCN 289.4, C-H in c1ccncc1 468.2; ΔH 781.7 - 757.6 = 24.1 kJ/mol